Enthalpies of isomers, computed (gas phase, 298.15 K, from a machine-learned potential, ±0.012 eV)

C5H10BrF:

isomer	relative enthalpy (eV)
CCCC[C@H](F)Br	0.000
FCCCCCBr	0.061

C11H14N2:

isomer	relative enthalpy (eV)
C(=N\[C@H]1CCCN1)/c1ccccc1	0.000
C(=N/[C@H]1CCCN1)/c1ccccc1	0.236